## Octopus cut from cubic boron nitride, B8H22N8, heated, 1.5 ps at each temperature, computed

temperature (K)	bonds left from before heating	pieces	outcome
300	100%	1	holds its shape
700	100%	1	holds its shape
1100	93%	2	loses a piece
1600	93%	2	loses a piece
2200	85%	4	breaks up

Pieces at the end of 1100 K: B6H17N7 and B2H5N